**Conformers, computed (isolated molecules, atoms numbered as in the SMILES, hydrogens last, machine-learned potential, ±0.1 kcal/mol)**

C=C/C=C/[C@@H]1C[C@@H]1C(F)(F)F

conformer	shape	energy above the lowest (kcal/mol)
1	C1-C2-C3-C4 180°; C3-C4-C5-C6 -147°; C6-C7-C8-F9 -24°	0.00
2	C1-C2-C3-C4 -180°; C3-C4-C5-C6 -29°; C6-C7-C8-F9 97°	1.21
3	C1-C2-C3-C4 33°; C3-C4-C5-C6 -150°; C6-C7-C8-F9 95°	2.92
4	C1-C2-C3-C4 -36°; C3-C4-C5-C6 -29°; C6-C7-C8-F9 -25°	3.98
5	C1-C2-C3-C4 34°; C3-C4-C5-C6 -34°; C6-C7-C8-F9 96°	4.36

C=C/C=C\[C@@H]1C[C@H]1C(F)(F)F

conformer	shape	energy above the lowest (kcal/mol)
1	C1-C2-C3-C4 179°; C3-C4-C5-C6 144°; C6-C7-C8-F9 34°	0.00
2	C1-C2-C3-C4 180°; C3-C4-C5-C6 -55°; C6-C7-C8-F9 -85°	0.19
3	C1-C2-C3-C4 -40°; C3-C4-C5-C6 -163°; C6-C7-C8-F9 32°	1.28
4	C1-C2-C3-C4 42°; C3-C4-C5-C6 -134°; C6-C7-C8-F9 156°	1.67
5	C1-C2-C3-C4 179°; C3-C4-C5-C6 35°; C6-C7-C8-F9 155°	1.93